**Proton affinities of CCC(N)COC, calculated (gas phase, 298.15 K, ±1.8 kJ/mol)**

ion formed: atom, proton affinity (kJ/mol)
CCC([NH3+])COC: N, 947.5